# Conformers (calculated, gas phase, atoms numbered as in the SMILES, hydrogens last, machine-learned potential, ±0.1 kcal/mol)

## C1CC[C@H]2C[C@H]3COCC[C@@H]3SC[C@@H]2C1

| conformer | shape | energy above the lowest (kcal/mol) |
| --- | --- | --- |
| 1 | C5 on C4 equatorial; C13 on C14 equatorial; C5 on C6 equatorial; S12 on C11 equatorial | 0.00 |
| 2 | differs in other angles | 5.04 |
| 3 | C5 on C4 equatorial; C13 on C14 equatorial; C5 on C6 equatorial; S12 on C11 equatorial | 5.80 |
| 4 | differs in other angles | 6.12 |
| 5 | differs in other angles | 6.40 |

## C1CC[C@H]2C[C@@H]3COCC[C@@H]3SC[C@@H]2C1

| conformer | shape | energy above the lowest (kcal/mol) |
| --- | --- | --- |
| 1 | C5 on C4 equatorial; C13 on C14 equatorial; C5 on C6 equatorial; S12 on C11 axial | 0.00 |
| 2 | C5 on C4 equatorial; C13 on C14 equatorial; C5 on C6 equatorial; S12 on C11 axial | 2.79 |
| 3 | differs in other angles | 6.12 |
| 4 | differs in other angles | 6.36 |

## COC(=O)C/N=C\CC(C)C

| conformer | shape | energy above the lowest (kcal/mol) |
| --- | --- | --- |
| 1 | C1-O2-C3-O4 1°; O2-C3-C5-N6 -155°; C3-C5-N6-C7 -76°; N6-C7-C8-C9 -124°; C7-C8-C9-C10 66° | 0.00 |
| 2 | C1-O2-C3-O4 1°; O2-C3-C5-N6 -155°; C3-C5-N6-C7 -82°; N6-C7-C8-C9 148°; C7-C8-C9-C10 173° | 0.12 |
| 3 | C1-O2-C3-O4 1°; O2-C3-C5-N6 -155°; C3-C5-N6-C7 -78°; N6-C7-C8-C9 121°; C7-C8-C9-C10 64° | 0.61 |
| 4 | C1-O2-C3-O4 1°; O2-C3-C5-N6 -156°; C3-C5-N6-C7 -82°; N6-C7-C8-C9 -95°; C7-C8-C9-C10 177° | 0.99 |
| 5 | C1-O2-C3-O4 -1°; O2-C3-C5-N6 -55°; C3-C5-N6-C7 -78°; N6-C7-C8-C9 125°; C7-C8-C9-C10 173° | 1.03 |

## COC(=O)[C@H](N)Cc1ccccc1

| conformer | shape | energy above the lowest (kcal/mol) |
| --- | --- | --- |
| 1 | C1-O2-C3-O4 1°; O2-C3-C5-N6 -177°; C3-C5-N6-H18 -60°; C3-C5-C7-C8 62°; C5-C7-C8-C9 -89° | 0.00 |
| 2 | C1-O2-C3-O4 -3°; O2-C3-C5-N6 7°; C3-C5-N6-H18 -59°; C3-C5-C7-C8 65°; C5-C7-C8-C9 90° | 0.60 |
| 3 | C1-O2-C3-O4 1°; O2-C3-C5-N6 -151°; C3-C5-N6-H18 -44°; C3-C5-C7-C8 -179°; C5-C7-C8-C9 -100° | 1.02 |

## C=CC1CCN(OC)CC1

| conformer | shape | energy above the lowest (kcal/mol) |
| --- | --- | --- |
| 1 | C1-C2-C3-C4 119°; C5-N6-O7-C8 -122°; C2 on C3 equatorial; O7 on N6 axial | 0.00 |
| 2 | C1-C2-C3-C4 119°; C5-N6-O7-C8 -121°; C2 on C3 axial; O7 on N6 equatorial | 0.37 |
| 3 | C1-C2-C3-C4 -120°; C5-N6-O7-C8 -120°; C2 on C3 equatorial; O7 on N6 axial | 0.42 |
| 4 | C1-C2-C3-C4 117°; C5-N6-O7-C8 -109° | 5.37 |
| 5 | C1-C2-C3-C4 119°; C5-N6-O7-C8 57°; C2 on C3 axial; O7 on N6 equatorial | 5.87 |

## CCOc1ccc(N(C)[C@](O)(/C=N\O)C(C)(C)C)o1

| conformer | shape | energy above the lowest (kcal/mol) |
| --- | --- | --- |
| 1 | C1-C2-O3-C4 180°; C2-O3-C4-C5 -1°; C6-C7-N8-C9 -104°; C7-N8-C10-O11 -166°; N8-C10-O11-H30 -143°; hydrogen bond O11-H···O14 1.80 Å | 0.00 |
| 2 | C1-C2-O3-C4 -88°; C2-O3-C4-C5 -168°; C6-C7-N8-C9 107°; C7-N8-C10-O11 -75°; N8-C10-O11-H30 58° | 1.39 |
| 3 | C1-C2-O3-C4 180°; C2-O3-C4-C5 -1°; C6-C7-N8-C9 -108°; C7-N8-C10-O11 -165°; N8-C10-O11-H30 53°; hydrogen bond O14-H···O11 1.76 Å | 2.04 |
| 4 | C1-C2-O3-C4 -80°; C2-O3-C4-C5 -4°; C6-C7-N8-C9 -19°; C7-N8-C10-O11 -1°; N8-C10-O11-H30 57°; hydrogen bond O14-H···O11 1.87 Å | 3.70 |
| 5 | C1-C2-O3-C4 79°; C2-O3-C4-C5 5°; C6-C7-N8-C9 20°; C7-N8-C10-O11 -65°; N8-C10-O11-H30 -57°; hydrogen bond O11-H···O14 1.98 Å | 4.15 |